# Calculated geometry of CC(C)(C)C/N=C/[C@H]1CO1, C8H15NO (gas phase, Å, at the energy minimum)

Rotational constants (GHz): 3.399, 0.532, 0.524

25
CC(C)(C)C/N=C/[C@H]1CO1 C8H15NO
C 0.400 -0.948 -0.071
H 1.216 -1.557 -0.468
C 2.077 0.330 1.287
H 2.893 -0.268 0.879
C -1.186 1.358 -2.505
C -0.339 0.373 1.922
C -2.069 1.138 -3.654
H -0.425 2.126 -2.559
H -0.093 0.678 2.939
H -1.732 -0.458 -1.407
H 0.075 -2.313 2.259
H -0.501 1.272 1.327
H 1.960 1.213 0.662
C 0.989 -1.720 2.200
H -0.498 -1.580 -0.011
H -2.504 0.158 -3.806
N 0.207 0.166 -0.980
H 2.360 0.648 2.292
H 1.780 -2.352 1.795
H 1.271 -1.435 3.214
C -0.914 0.256 -1.563
O -2.539 1.833 -2.504
C 0.784 -0.478 1.337
H -1.936 1.747 -4.539
H -1.276 -0.187 1.954